# Enthalpies of isomers (calculated, gas phase, 298.15 K)

## C11H17ClN2O (±0.011 eV)

isomer                                      ΔH relative to the lowest isomer listed (eV)
CN(C)[C@@]1(C#CC=O)C[C@H](CN)[C@@H](Cl)C1   0.005
CN(C)[C@@]1(C#CC=O)C[C@@H](CN)[C@H](Cl)C1   0.000
CN(C)[C@@]1(C#CC=O)C[C@H](CN)[C@H](Cl)C1    0.022
CN(C)[C@@]1(C#CC=O)C[C@@H](CN)[C@@H](Cl)C1  0.045

## C10H12ClNO (±0.01 eV)

isomer                          ΔH relative to the lowest isomer listed (eV)
N[C@@H]1CCc2cc(Cl)ccc2[C@H]1O   0.000
N[C@@H]1CCc2cc(Cl)ccc2[C@@H]1O  0.012

## C2H5BrSi (±0.006 eV)

isomer         ΔH relative to the lowest isomer listed (eV)
[SiH3]/C=C/Br  0.000
[SiH3]/C=C\Br  0.031

## C7H11F3O2 (±0.01 eV)

isomer                          ΔH relative to the lowest isomer listed (eV)
C[C@@H]1CC[C@@H](OC(F)(F)F)OC1  0.000
C[C@@H]1CC[C@H](OC(F)(F)F)OC1   0.078

## C13H14O3 (±0.011 eV)

isomer                       ΔH relative to the lowest isomer listed (eV)
C=C(CO/C=C\C=O)c1ccc(OC)cc1  0.105
C=C(CO/C=C/C=O)c1ccc(OC)cc1  0.000

## C9H17NOSi (±0.02 eV)

isomer                           ΔH relative to the lowest isomer listed (eV)
CC#CCC(=O)NC[Si](C)(C)C          0.780
C=C(C)C[C@@](O)(C#N)[Si](C)(C)C  0.458
C#CCCC(=O)NC[Si](C)(C)C          0.950
C[Si](C)(C)[C@@H](N)Cc1ccco1     0.389
C=CC/C=N/C(=O)C[Si](C)(C)C       0.445
C=CC[C@@](O)(C#N)C[Si](C)(C)C    0.481
CC#CCNC(=O)C[Si](C)(C)C          0.690
CC(=O)N/C=C\C=C\[Si](C)(C)C      0.000